Relaxed molecules, calculated positions (Å). Atoms in no particular order

atom x y z
H1 -1.120 2.182 0.057
C2 0.820 -0.039 -0.808
H3 -2.198 1.801 1.425
C4 -1.544 -0.713 1.521
H5 1.071 -1.421 -2.452
H6 -1.180 0.349 -1.520
H7 1.319 -1.951 0.068
O8 -1.798 -0.402 2.673
C9 1.284 -0.376 -2.219
H10 2.359 -0.228 -2.318
N11 -1.270 0.183 0.546
O12 -0.176 1.875 1.810
H13 -1.522 -1.757 1.180
H14 -0.381 1.434 2.641
C15 -0.696 -0.219 -0.724
H16 -0.944 -1.271 -0.882
H17 2.615 -0.759 0.154
C18 1.536 -0.892 0.228
H19 1.045 1.012 -0.603
H20 0.787 0.244 -2.964
C21 -1.244 1.574 0.949
H22 1.237 -0.626 1.240

Bonds of each atom but hydrogen, with their lengths:
C2: C9 1.523, C15 1.529, C18 1.521, H19 1.094
C4: O8 1.220, N11 1.352, H13 1.098
O8: C4 1.220
C9: C2 1.523, H5 1.092, H10 1.090, H20 1.089
N11: C4 1.352, C15 1.451, C21 1.448
O12: H14 0.963, C21 1.404
C15: C2 1.529, H6 1.091, N11 1.451, H16 1.092
C18: C2 1.521, H7 1.093, H17 1.090, H22 1.088
C21: H1 1.087, H3 1.090, N11 1.448, O12 1.404

Double bond: C4=O8

SMILES: CC(C)CN(C=O)CO

Atoms in the order of the SMILES: C9, C2, C18, C15, N11, C4, O8, C21, O12

atom x y z
C1 -4.076 1.080 3.086
C2 -0.580 -0.377 1.115
H3 -2.310 -1.762 2.568
H4 2.084 1.383 -1.343
C5 -3.273 1.963 2.366
C6 -2.580 -0.715 2.511
H7 -4.963 1.439 3.587
C8 -2.133 1.508 1.722
C9 -1.768 0.157 1.781
H10 -1.521 2.211 1.175
H11 3.579 -1.313 -1.428
C12 3.244 -0.284 -3.294
H13 1.523 -1.560 -3.278
C14 2.262 0.336 -1.122
C15 2.432 -1.418 -3.864
H16 0.090 1.341 0.085
C17 -3.724 -0.261 3.156
C18 3.451 -0.291 -1.787
H19 3.011 -2.339 -3.794
C20 1.415 -0.319 -0.314
H21 -0.376 -1.427 1.299
O22 3.692 0.604 -3.983
H23 2.188 -1.218 -4.901
H24 1.595 -1.368 -0.094
H25 4.353 0.283 -1.579
H26 -3.538 3.009 2.310
H27 -4.338 -0.955 3.714
C28 0.260 0.294 0.306

Bonds of each atom but hydrogen, with their lengths:
C1: C5 1.394, H7 1.080, C17 1.388
C2: C9 1.463, H21 1.085, C28 1.345
C5: C1 1.394, C8 1.386, H26 1.080
C6: H3 1.083, C9 1.397, C17 1.390
C8: C5 1.386, C9 1.401, H10 1.081
C9: C2 1.463, C6 1.397, C8 1.401
C12: C15 1.507, C18 1.521, O22 1.210
C14: H4 1.085, C18 1.500, C20 1.341
C15: C12 1.507, H13 1.091, H19 1.090, H23 1.084
C17: C1 1.388, C6 1.390, H27 1.082
C18: H11 1.091, C12 1.521, C14 1.500, H25 1.089
C20: C14 1.341, H24 1.087, C28 1.447
O22: C12 1.210
C28: C2 1.345, H16 1.083, C20 1.447

Double bonds: C2=C28, C12=O22, C14=C20
Aromatic bonds: C1:C5, C1:C17, C5:C8, C6:C9, C6:C17, C8:C9

C14=C20 E: C18 and C28 on opposite sides
C28=C2 E: C20 and C9 on opposite sides

SMILES: CC(=O)C/C=C/C=C/c1ccccc1

Atoms in the order of the SMILES: C15, C12, O22, C18, C14, C20, C28, C2, C9, C8, C5, C1, C17, C6